## Proton affinities, calculated (isolated molecules, 298.15 K, from a machine-learned potential, ±0.02 eV)

### COc1ccc(C(O)(O)CC(F)F)cc1

| ion formed | atom | proton affinity (eV) |
| --- | --- | --- |
| C[OH+]c1ccc(C(O)(O)CC(F)F)cc1 | O | 8.069 |

### CS(=O)(=O)C=CC#N

| ion formed | atom | proton affinity (eV) |
| --- | --- | --- |
| CS(=O)(=O)C=CC#[NH+] | N | 8.075 |
| CS(=O)(=[OH+])C=CC#N | O | 7.937 |

### C=Cc1nc(C2CC2)c[nH]1

| ion formed | atom | proton affinity (eV) |
| --- | --- | --- |
| C=Cc1[nH]cc(C2CC2)[nH+]1 | N | 10.065 |

### CC(=O)CNC(=O)c1cccc(Br)c1

| ion formed | atom | proton affinity (eV) |
| --- | --- | --- |
| CC(=O)CNC(=[OH+])c1cccc(Br)c1 | O | 9.344 |